Enthalpies of homolysis of CSCOC(=O)C(N)Cl (calculated, isolated molecules, 298.15 K, ±0.5 kcal/mol):

bond	radicals formed	enthalpy of homolysis (kcal/mol)
C-S	[CH3] (methyl radical) + NC(Cl)C(=O)OC[S]	73.9
C-S	C[S] + [CH2]OC(=O)C(N)Cl	72.3
C-O	[CH2]SC + NC(Cl)C([O])=O	84.0
C-O	CSC[O] + NC(Cl)[C]=O	98.3
C-C	CSCO[C]=O + N[CH]Cl	86.4
C-N	CSCOC(=O)[CH]Cl + [NH2] (amino radical)	83.4
C-Cl	CSCOC(=O)[CH]N + [Cl] (chlorine atom)	66.9
C-H	[CH2]SCOC(=O)C(N)Cl + [H] (hydrogen atom)	96.0
C-H	CS[CH]OC(=O)C(N)Cl + [H] (hydrogen atom)	94.9
C-H	CSCOC(=O)[C](N)Cl + [H] (hydrogen atom)	84.7
N-H	CSCOC(=O)C([NH])Cl + [H] (hydrogen atom)	106.6